One bond to hydrogen stretched or pressed, calculated positions (Å) and forces (kcal/mol/Å, ±0.2). Atoms in the order of the SMILES, hydrogens last

molecule,bond,relaxed length (Å),length (Å),"force on H, away from its neighbour (kcal/mol/Å)",energy above the relaxed shape (kcal/mol)
CC(=O)CN(C)/C=C\[SiH3],C8–H19,1.085,1.194,-63.1,3.9

# CC(=O)CN(C)/C=C\[SiH3]

Positions:
C1 -0.041 2.694 0.473
C2 0.003 1.236 0.845
O3 -0.590 0.777 1.791
C4 0.882 0.356 -0.045
N5 0.891 -1.031 0.308
C6 1.633 -1.372 1.506
C7 -0.105 -1.874 -0.105
C8 -1.123 -1.678 -0.976
Si9 -1.767 -0.225 -1.902
H10 -0.625 3.241 1.206
H11 -0.490 2.805 -0.513
H12 0.970 3.101 0.421
H13 0.581 0.482 -1.086
H14 1.902 0.747 0.018
H15 2.644 -0.969 1.432
H16 1.157 -0.977 2.406
H17 1.704 -2.453 1.589
H18 0.004 -2.859 0.335
H19 -1.755 -2.673 -1.164
H20 -0.860 0.257 -2.973
H21 -3.036 -0.623 -2.540
H22 -2.034 0.948 -1.039

Forces:
C1 0.2 -0.2 0.4
C2 0.6 0.0 -0.6
O3 -0.2 0.0 0.2
C4 -0.5 0.7 0.8
N5 0.2 -0.3 -0.1
C6 -0.1 0.8 0.3
C7 -1.7 -3.8 0.2
C8 -31.1 -48.6 -9.3
Si9 -1.6 -1.2 -1.0
H10 -0.1 0.1 -0.1
H11 0.0 0.1 -0.3
H12 -0.2 -0.1 0.0
H13 -0.1 0.0 -0.5
H14 0.4 0.2 -0.1
H15 -0.3 -0.1 -0.1
H16 0.2 -0.2 -0.2
H17 0.0 -0.3 -0.2
H18 0.3 0.5 -0.1
H19 33.6 52.4 10.1
H20 0.1 -0.2 0.2
H21 0.2 0.3 0.1
H22 0.2 -0.2 0.1